Vibrations (computed, isolated molecules, harmonic):

NC[C@@H]1CCC[C@H](Br)C1, C7H14BrN

Vibrational wavenumbers, cm⁻¹: 90, 122, 127, 164, 245, 254, 262, 287, 372, 430, 435, 477, 513, 718, 807, 842, 864, 879, 888, 940, 960, 974, 1048, 1066, 1092, 1104, 1132, 1138, 1156, 1196, 1218, 1247, 1279, 1300, 1302, 1325, 1346, 1366, 1380, 1390, 1392, 1400, 1432, 1487, 1490, 1496, 1507, 1513, 1665, 2967, 3010, 3015, 3026, 3028, 3040, 3066, 3073, 3083, 3085, 3095, 3106, 3514, 3596
Zero-point energy: 543.2 kJ/mol
Entropy at 298.15 K (vibrations below 60 cm^-1 counted as 60): 409.4 J/(mol K)
Rotational constants (GHz): 1.732, 0.591, 0.457

NC[C@@H]1CCC[C@H](C(=O)O)C1, C8H15NO2

Vibrational wavenumbers, cm⁻¹: 29, 87, 116, 124, 154, 227, 234, 261, 315, 360, 382, 435, 478, 493, 524, 607, 654, 754, 807, 833, 850, 883, 904, 927, 938, 977, 995, 1044, 1064, 1089, 1099, 1124, 1139, 1160, 1166, 1204, 1247, 1276, 1294, 1297, 1318, 1319, 1342, 1359, 1374, 1384, 1392, 1402, 1426, 1434, 1489, 1492, 1498, 1511, 1516, 1660, 1811, 2976, 2981, 3009, 3015, 3021, 3040, 3046, 3057, 3067, 3080, 3093, 3114, 3502, 3589, 3771
Zero-point energy: 607.9 kJ/mol
Entropy at 298.15 K (vibrations below 60 cm^-1 counted as 60): 434.0 J/(mol K)
Rotational constants (GHz): 1.536, 0.727, 0.539

NC[C@@H]1CCC[C@H](C2CC2)C1, C10H19N

Vibrational wavenumbers, cm⁻¹: 68, 88, 109, 142, 148, 221, 248, 262, 301, 369, 386, 418, 456, 476, 479, 541, 777, 798, 824, 832, 843, 865, 882, 887, 923, 936, 961, 973, 994, 1039, 1048, 1072, 1072, 1091, 1103, 1124, 1131, 1137, 1150, 1176, 1202, 1224, 1225, 1241, 1280, 1293, 1302, 1313, 1325, 1362, 1377, 1379, 1384, 1393, 1401, 1406, 1437, 1473, 1484, 1486, 1494, 1497, 1506, 1519, 1664, 2978, 2981, 2995, 3007, 3010, 3020, 3026, 3058, 3061, 3069, 3072, 3076, 3138, 3139, 3144, 3224, 3237, 3502, 3589
Zero-point energy: 731.8 kJ/mol
Entropy at 298.15 K (vibrations below 60 cm^-1 counted as 60): 435.8 J/(mol K)
Rotational constants (GHz): 1.605, 0.684, 0.507

NC[C@@H]1CCC[C@@H](CN)C1, C8H18N2

Vibrational wavenumbers, cm⁻¹: 62, 90, 135, 166, 211, 234, 250, 281, 303, 344, 380, 431, 453, 482, 516, 624, 772, 819, 841, 846, 872, 873, 894, 931, 958, 978, 997, 1056, 1068, 1071, 1105, 1113, 1120, 1144, 1156, 1182, 1208, 1234, 1287, 1295, 1297, 1325, 1342, 1354, 1373, 1379, 1386, 1390, 1404, 1409, 1412, 1431, 1487, 1488, 1500, 1502, 1507, 1512, 1661, 1664, 2963, 2995, 3002, 3005, 3021, 3025, 3032, 3038, 3059, 3064, 3065, 3069, 3079, 3093, 3497, 3512, 3585, 3594
Zero-point energy: 689.7 kJ/mol
Entropy at 298.15 K (vibrations below 60 cm^-1 counted as 60): 422.6 J/(mol K)
Rotational constants (GHz): 1.539, 1.060, 0.716